Bonds broken and formed (calculated, gas phase, 298.15 K, bond dissociation enthalpies in kcal/mol, ±0.5 kcal/mol):

N#Cc1nc(CN)cs1 + F -> NF + Cc1csc(C#N)n1: ΔH 50.1 kcal/mol
  broken: N-C in N#Cc1nc(CN)cs1 75.3, F-H in F 136.3
  formed: N-F in NF 69.7, C-H in Cc1csc(C#N)n1 91.8

COCC=C(C)OC + F -> CF + COC=CCOC: ΔH 17.7 kcal/mol
  broken: C-C in COCC=C(C)OC 101.6, F-H in F 136.3
  formed: C-F in CF 110.3, C-H in COC=CCOC 109.9

N#Cc1cccc(NCCl)c1 + [H][H] -> CCl + N#Cc1cccc(N)c1: ΔH -11.8 kcal/mol
  broken: C-N in N#Cc1cccc(NCCl)c1 76.1, H-H in [H][H] 104.1
  formed: C-H in CCl 99.1, N-H in N#Cc1cccc(N)c1 92.9

CC(C=[N+]=[N-])CCN + OO -> CC(C=[N+]=[N-])CCO + NO: ΔH -22.3 kcal/mol
  broken: C-N in CC(C=[N+]=[N-])CCN 86.2, O-O in OO 50.1
  formed: C-O in CC(C=[N+]=[N-])CCO 95.0, N-O in NO 63.6